Calculated bond dissociation enthalpy by substituent (isolated molecules, 298.15 K, ±2 kJ/mol)

substituent: molecule; product; bond dissociation enthalpy (kJ/mol)
- methylthio: CSCNC(=O)NCC#N; CSC[N]C(=O)NCC#N + [H]; 425.8
- H: CNC(=O)NCC#N; C[N]C(=O)NCC#N + [H]; 429.0
- mercapto: N#CCNC(=O)NCS; N#CCNC(=O)[N]CS + [H]; 429.8
- isopropyl: CC(C)CNC(=O)NCC#N; CC(C)C[N]C(=O)NCC#N + [H]; 430.9
- methyl: CCNC(=O)NCC#N; CC[N]C(=O)NCC#N + [H]; 431.3
- tert-butyl: CC(C)(C)CNC(=O)NCC#N; CC(C)(C)C[N]C(=O)NCC#N + [H]; 432.1
- phenyl: N#CCNC(=O)NCc1ccccc1; N#CCNC(=O)[N]Cc1ccccc1 + [H]; 432.3
- ethyl: CCCNC(=O)NCC#N; CCC[N]C(=O)NCC#N + [H]; 432.3
- cyclopropyl: N#CCNC(=O)NCC1CC1; N#CCNC(=O)[N]CC1CC1 + [H]; 432.8
- hydroxymethyl: N#CCNC(=O)NCCO; N#CCNC(=O)[N]CCO + [H]; 433.0
- ethynyl: C#CCNC(=O)NCC#N; C#CC[N]C(=O)NCC#N + [H]; 433.3
- carbamoyl: N#CCNC(=O)NCC(N)=O; N#CCNC(=O)[N]CC(N)=O + [H]; 433.9
- cyano: N#CCNC(=O)NCC#N; N#CC[N]C(=O)NCC#N + [H]; 435.1
- vinyl: C=CCNC(=O)NCC#N; C=CC[N]C(=O)NCC#N + [H]; 435.1
- trifluoromethyl: N#CCNC(=O)NCC(F)(F)F; N#CCNC(=O)[N]CC(F)(F)F + [H]; 436.5
- amino: N#CCNC(=O)NCN; N#CCNC(=O)[N]CN + [H]; 436.9
- benzyl: N#CCNC(=O)NCCc1ccccc1; N#CCNC(=O)[N]CCc1ccccc1 + [H]; 437.6
- bromo: N#CCNC(=O)NCBr; N#CCNC(=O)[N]CBr + [H]; 438.0
- acetamido: CC(=O)NCNC(=O)NCC#N; CC(=O)NC[N]C(=O)NCC#N + [H]; 438.8
- aminomethyl: N#CCNC(=O)NCCN; N#CCNC(=O)[N]CCN + [H]; 440.5
- carboxy: N#CCNC(=O)NCC(=O)O; N#CCNC(=O)[N]CC(=O)O + [H]; 442.1
- hydroxy: N#CCNC(=O)NCO; N#CCNC(=O)[N]CO + [H]; 442.1
- fluoro: N#CCNC(=O)NCF; N#CCNC(=O)[N]CF + [H]; 442.4
- formyl: N#CCNC(=O)NCC=O; N#CCNC(=O)[N]CC=O + [H]; 442.7
- acetyl: CC(=O)CNC(=O)NCC#N; CC(=O)C[N]C(=O)NCC#N + [H]; 443.1
- chloro: N#CCNC(=O)NCCl; N#CCNC(=O)[N]CCl + [H]; 443.7
- methoxycarbonyl: COC(=O)CNC(=O)NCC#N; COC(=O)C[N]C(=O)NCC#N + [H]; 445.4
- methoxy: COCNC(=O)NCC#N; COC[N]C(=O)NCC#N + [H]; 445.6
- methylsulfonyl: CS(=O)(=O)CNC(=O)NCC#N; CS(=O)(=O)C[N]C(=O)NCC#N + [H]; 445.7
- dimethylamino: CN(C)CNC(=O)NCC#N; CN(C)C[N]C(=O)NCC#N + [H]; 448.5
- acetoxy: CC(=O)OCNC(=O)NCC#N; CC(=O)OC[N]C(=O)NCC#N + [H]; 448.7
- nitro: N#CCNC(=O)NC[N+](=O)[O-]; N#CCNC(=O)[N]C[N+](=O)[O-] + [H]; 452.6

- tert-butyl: CC(=O)c1cccc(C(C)(C)C)c1; CC(=O)c1[c]c(C(C)(C)C)ccc1 + [H]; 462.7
- carbamoyl: CC(=O)c1cccc(C(N)=O)c1; CC(=O)c1[c]c(C(N)=O)ccc1 + [H]; 463.4
- dimethylamino: CC(=O)c1cccc(N(C)C)c1; CC(=O)c1[c]c(N(C)C)ccc1 + [H]; 464.4
- isopropyl: CC(=O)c1cccc(C(C)C)c1; CC(=O)c1[c]c(C(C)C)ccc1 + [H]; 465.2
- vinyl: C=Cc1cccc(C(C)=O)c1; C=Cc1[c]c(C(C)=O)ccc1 + [H]; 465.7
- acetyl: CC(=O)c1cccc(C(C)=O)c1; CC(=O)c1[c]c(C(C)=O)ccc1 + [H]; 466.1
- phenyl: CC(=O)c1cccc(-c2ccccc2)c1; CC(=O)c1[c]c(-c2ccccc2)ccc1 + [H]; 467.1
- ethyl: CCc1cccc(C(C)=O)c1; CCc1[c]c(C(C)=O)ccc1 + [H]; 467.5
- methyl: CC(=O)c1cccc(C)c1; CC(=O)c1[c]c(C)ccc1 + [H]; 467.6
- H: CC(=O)c1ccccc1; CC(=O)c1[c]cccc1 + [H]; 467.7
- methylthio: CSc1cccc(C(C)=O)c1; CSc1[c]c(C(C)=O)ccc1 + [H]; 468.2
- aminomethyl: CC(=O)c1cccc(CN)c1; CC(=O)c1[c]c(CN)ccc1 + [H]; 468.3
- benzyl: CC(=O)c1cccc(Cc2ccccc2)c1; CC(=O)c1[c]c(Cc2ccccc2)ccc1 + [H]; 469.1
- cyclopropyl: CC(=O)c1cccc(C2CC2)c1; CC(=O)c1[c]c(C2CC2)ccc1 + [H]; 469.6
- mercapto: CC(=O)c1cccc(S)c1; CC(=O)c1[c]c(S)ccc1 + [H]; 469.9
- acetamido: CC(=O)Nc1cccc(C(C)=O)c1; CC(=O)Nc1[c]c(C(C)=O)ccc1 + [H]; 469.9
- acetoxy: CC(=O)Oc1cccc(C(C)=O)c1; CC(=O)Oc1[c]c(C(C)=O)ccc1 + [H]; 469.9
- hydroxymethyl: CC(=O)c1cccc(CO)c1; CC(=O)c1[c]c(CO)ccc1 + [H]; 470.1
- methoxy: COc1cccc(C(C)=O)c1; COc1[c]c(C(C)=O)ccc1 + [H]; 471.4
- formyl: CC(=O)c1cccc(C=O)c1; CC(=O)c1[c]c(C=O)ccc1 + [H]; 472.3
- amino: CC(=O)c1cccc(N)c1; CC(=O)c1[c]c(N)ccc1 + [H]; 472.5
- methoxycarbonyl: COC(=O)c1cccc(C(C)=O)c1; COC(=O)c1[c]c(C(C)=O)ccc1 + [H]; 472.7
- ethynyl: C#Cc1cccc(C(C)=O)c1; C#Cc1[c]c(C(C)=O)ccc1 + [H]; 473.2
- bromo: CC(=O)c1cccc(Br)c1; CC(=O)c1[c]c(Br)ccc1 + [H]; 473.2
- carboxy: CC(=O)c1cccc(C(=O)O)c1; CC(=O)c1[c]c(C(=O)O)ccc1 + [H]; 473.3
- trifluoromethyl: CC(=O)c1cccc(C(F)(F)F)c1; CC(=O)c1[c]c(C(F)(F)F)ccc1 + [H]; 473.8
- hydroxy: CC(=O)c1cccc(O)c1; CC(=O)c1[c]c(O)ccc1 + [H]; 474.5
- chloro: CC(=O)c1cccc(Cl)c1; CC(=O)c1[c]c(Cl)ccc1 + [H]; 475.1
- methylsulfonyl: CC(=O)c1cccc(S(C)(=O)=O)c1; CC(=O)c1[c]c(S(C)(=O)=O)ccc1 + [H]; 475.4
- cyano: CC(=O)c1cccc(C#N)c1; CC(=O)c1[c]c(C#N)ccc1 + [H]; 475.5
- fluoro: CC(=O)c1cccc(F)c1; CC(=O)c1[c]c(F)ccc1 + [H]; 479.1
- nitro: CC(=O)c1cccc([N+](=O)[O-])c1; CC(=O)c1[c]c([N+](=O)[O-])ccc1 + [H]; 479.8

- tert-butyl: CC(CC(N)=O)CC(C)(C)C; C[CH]CC(C)(C)C + [CH2]C(N)=O; 347.7
- bromo: CC(CBr)CC(N)=O; C[CH]CBr + [CH2]C(N)=O; 348.3
- isopropyl: CC(C)CC(C)CC(N)=O; C[CH]CC(C)C + [CH2]C(N)=O; 354.0
- trifluoromethyl: CC(CC(N)=O)CC(F)(F)F; C[CH]CC(F)(F)F + [CH2]C(N)=O; 354.3
- methyl: CCC(C)CC(N)=O; C[CH]CC + [CH2]C(N)=O; 354.3
- ethyl: CCCC(C)CC(N)=O; C[CH]CCC + [CH2]C(N)=O; 354.6
- H: CC(C)CC(N)=O; C[CH]C + [CH2]C(N)=O; 355.5
- mercapto: CC(CS)CC(N)=O; C[CH]CS + [CH2]C(N)=O; 355.7
- chloro: CC(CCl)CC(N)=O; C[CH]CCl + [CH2]C(N)=O; 356.0
- methylthio: CSCC(C)CC(N)=O; C[CH]CSC + [CH2]C(N)=O; 356.0
- cyclopropyl: CC(CC(N)=O)CC1CC1; C[CH]CC1CC1 + [CH2]C(N)=O; 356.9
- benzyl: CC(CCc1ccccc1)CC(N)=O; C[CH]CCc1ccccc1 + [CH2]C(N)=O; 358.0
- aminomethyl: CC(CCN)CC(N)=O; C[CH]CCN + [CH2]C(N)=O; 358.8
- vinyl: C=CCC(C)CC(N)=O; C=CC[CH]C + [CH2]C(N)=O; 359.4
- formyl: CC(CC=O)CC(N)=O; C[CH]CC=O + [CH2]C(N)=O; 359.7
- methylsulfonyl: CC(CC(N)=O)CS(C)(=O)=O; C[CH]CS(C)(=O)=O + [CH2]C(N)=O; 359.7
- phenyl: CC(CC(N)=O)Cc1ccccc1; C[CH]Cc1ccccc1 + [CH2]C(N)=O; 360.9
- fluoro: CC(CF)CC(N)=O; C[CH]CF + [CH2]C(N)=O; 361.9
- nitro: CC(CC(N)=O)C[N+](=O)[O-]; C[CH]C[N+](=O)[O-] + [CH2]C(N)=O; 362.8
- acetyl: CC(=O)CC(C)CC(N)=O; C[CH]CC(C)=O + [CH2]C(N)=O; 363.7
- carboxy: CC(CC(N)=O)CC(=O)O; C[CH]CC(=O)O + [CH2]C(N)=O; 364.0
- methoxy: COCC(C)CC(N)=O; C[CH]COC + [CH2]C(N)=O; 365.0
- dimethylamino: CC(CC(N)=O)CN(C)C; C[CH]CN(C)C + [CH2]C(N)=O; 365.6
- ethynyl: C#CCC(C)CC(N)=O; C#CC[CH]C + [CH2]C(N)=O; 365.6
- amino: CC(CN)CC(N)=O; C[CH]CN + [CH2]C(N)=O; 366.6
- methoxycarbonyl: COC(=O)CC(C)CC(N)=O; C[CH]CC(=O)OC + [CH2]C(N)=O; 367.0
- hydroxy: CC(CO)CC(N)=O; C[CH]CO + [CH2]C(N)=O; 367.2
- acetoxy: CC(=O)OCC(C)CC(N)=O; C[CH]COC(C)=O + [CH2]C(N)=O; 367.4
- hydroxymethyl: CC(CCO)CC(N)=O; C[CH]CCO + [CH2]C(N)=O; 368.0
- cyano: CC(CC#N)CC(N)=O; C[CH]CC#N + [CH2]C(N)=O; 368.9
- carbamoyl: CC(CC(N)=O)CC(N)=O; C[CH]CC(N)=O + [CH2]C(N)=O; 369.9
- acetamido: CC(=O)NCC(C)CC(N)=O; C[CH]CNC(C)=O + [CH2]C(N)=O; 376.9